**Heats of reaction, computed (isolated molecules, 298.15 K, ±0.03 eV)**

| reaction | reaction enthalpy (eV) |
| --- | --- |
| C=CCCC(=O)ON=CC(N)=O + ClCl -> C=CCC(Cl)C(=O)ON=CC(N)=O + Cl | -1.113 |
| C=CCCC(=O)ON=CC(N)=O + C -> C=CCCC + NC(=O)C=NOC=O | 0.437 |
| C=CCCC(=O)ON=CC(N)=O + Cl -> CC(Cl)CCC(=O)ON=CC(N)=O | -0.817 |
| C=CCCC(=O)ON=CC(N)=O + C -> C=C + CCCC(=O)ON=CC(N)=O | 0.208 |
| C=CCCC(=O)ON=CC(N)=O + BrBr -> NC(=O)C=NOC(=O)CCC(Br)CBr | -1.224 |
| C=CCCC(=O)ON=CC(N)=O + [H][H] -> CCCCC(=O)ON=CC(N)=O | -1.314 |
| C=CCCC(=O)ON=CC(N)=O + Cl -> NC(=O)C=NOC(=O)CCCCCl | -0.661 |
| C=CCCC(=O)ON=CC(N)=O + O -> NC(=O)C=NOC(=O)CCCCO | -0.385 |
| C=CCCC(=O)ON=CCF + BrBr -> O=C(CCC(Br)CBr)ON=CCF | -1.277 |
| C=CCCC(=O)ON=CCF + ClCl -> C=CCC(Cl)C(=O)ON=CCF + Cl | -1.101 |
| C=CCCC(=O)ON=CCF + [H][H] -> C=CCCC(=O)ONCCF | -0.882 |
| C=CCCC(=O)ON=CCF + C -> C=CCCC + O=CON=CCF | 0.363 |
| C=CCCC(=O)ON=CCF + Cl -> CC(Cl)CCC(=O)ON=CCF | -0.812 |
| C=CCCC(=O)ON=CCF + ClCl -> C=CC(Cl)CC(=O)ON=CCF + Cl | -1.256 |
| C=CCCC(=O)ON=CCF + [H][H] -> CCCCC(=O)ON=CCF | -1.306 |
| C=CCCC(=O)ON=CCF + Cl -> O=C(CCCCCl)ON=CCF | -0.653 |
| C=NOC(=O)CC#CC + C -> C#CC + C=NOC(=O)CC | 0.115 |
| C=NOC(=O)CC#CC + C -> C=NOC=O + CC#CCC | 0.222 |
| C=NOC(=O)CC#CC + [H][H] -> CC#CCC(=O)ONC | -0.949 |
| C=NOC(=O)CC#CC + ClCl -> C=NOC(=O)C(Cl)C#CC + Cl | -1.000 |
| C=NOC(=O)CC#CC + [H][H] -> C=NOC(=O)CC=CC | -1.761 |
| C=NOC(=O)CC#CC + ClCl -> C=NOC(=O)CC#CCCl + Cl | -1.049 |
| C=NOC(=O)CC#N + ClCl -> C=NOC(=O)C(Cl)C#N + Cl | -0.841 |
| C=NOC(=O)CC#N + C -> C=NOC(C)=O + CC#N | -0.166 |
| C=NOC(=O)CC#N + C -> C=NOC=O + CCC#N | 0.108 |
| C=NOC(=O)CC#N + O -> C=NOC(=O)CC(N)=O | -0.964 |
| C=NOC(=O)CC#N + [H][H] -> CNOC(=O)CC#N | -0.940 |
| C=NOC(=O)CC(=O)O + CO -> C=NOC(=O)CC(=O)OC + O | -0.227 |
| C=NOC(=O)CC(=O)O + C -> C=NOC=O + CCC(=O)O | 0.190 |
| C=NOC(=O)CC(=O)O + CN -> C=NOC(=O)CC(=O)NC + O | -0.413 |
| C=NOC(=O)CC(=O)O -> C=NOC(C)=O + O=C=O | -0.445 |
| C=NOC(=O)CC(=O)O + C -> C=NOC(C)=O + CC(=O)O | -0.051 |
| C=NOC(=O)CC(=O)O + ClCl -> C=NOC(=O)C(Cl)C(=O)O + Cl | -0.892 |
| C=NOC(=O)CC(=O)O + [H][H] -> CNOC(=O)CC(=O)O | -0.949 |
| C=NOC(=O)CC(=O)OC + ClCl -> C=NOC(=O)CC(=O)OCCl + Cl | -1.180 |
| C=NOC(=O)CC(=O)OC + ClCl -> C=NOC(=O)C(Cl)C(=O)OC + Cl | -0.929 |
| C=NOC(=O)CC(=O)OC + C -> C=NOC=O + CCC(=O)OC | 0.213 |
| C=NOC(=O)CC(=O)OC + O -> C=NOC(=O)CC(=O)O + CO | 0.227 |
| C=NOC(=O)CC(=O)OC + [H][H] -> CNOC(=O)CC(=O)OC | -0.951 |
| C=NOC(=O)CC(=O)OC + C -> C=NOC(=O)CC + COC=O | 0.277 |
| C=NOC(=O)CC(C)=O + C -> C=NOC(C)=O + CC(C)=O | 0.014 |
| C=NOC(=O)CC(C)=O + C#N -> C=NOC(=O)CC(C)(O)C#N | -0.568 |
| C=NOC(=O)CC(C)=O + CN -> C=NOC(=O)CC(C)=NC + O | -0.044 |
| C=NOC(=O)CC(C)=O + ClCl -> C=NOC(=O)C(Cl)C(C)=O + Cl | -1.001 |
| C=NOC(=O)CC(C)=O + [H][H] -> CNOC(=O)CC(C)=O | -0.926 |
| C=NOC(=O)CC(C)=O + [H][H] -> C=NOC(=O)CC(C)O | -0.763 |
| C=NOC(=O)CC(C)=O + NO -> C=NOC(=O)CC(C)=NO + O | -0.484 |
| C=NOC(=O)CC(C)=O + ClCl -> C=NOC(=O)CC(=O)CCl + Cl | -1.090 |
| C=NOC(=O)CC(N)=O + O -> C=NOC(=O)CC(=O)O + N | 0.160 |
| C=NOC(=O)CC(N)=O + C -> C=NOC(=O)CC + NC=O | 0.356 |
| C=NOC(=O)CC(N)=O + ClCl -> C=NOC(=O)C(Cl)C(N)=O + Cl | -0.937 |
| C=NOC(=O)CC(N)=O + C -> C=NOC=O + CCC(N)=O | 0.346 |
| C=NOC(=O)CC(N)=O + [H][H] -> CNOC(=O)CC(N)=O | -0.942 |